Enthalpies of isomers of C10H9FO2, calculated (isolated molecules, 298.15 K, ±0.6 kcal/mol)

isomer: enthalpy above the lowest of these (kcal/mol)
CC(=O)CC(=O)c1cccc(F)c1: 0.0
CC(=O)Oc1cccc(/C=C\F)c1: 6.7
C=COC(=O)Cc1ccc(F)cc1: 8.8
Cc1ccc(C(=O)C(=O)CF)cc1: 9.8
O=CC(C=O)Cc1ccc(F)cc1: 15.2